Enthalpies of isomers (computed, isolated molecules, 298.15 K)

C10H9NO3 (±3 kJ/mol)

isomer: ΔH relative to the lowest isomer listed (kJ/mol)
- CC(=O)Oc1cccc(OCC#N)c1: 40.7
- COC(=O)c1cccc(OCC#N)c1: 40.3
- COC(=O)COc1cccc(C#N)c1: 35.1
- CC(=O)OCOc1cccc(C#N)c1: 0.0

C14H11ClO2S (±3 kJ/mol)

- O=C(CCC(=O)c1cccs1)c1ccc(Cl)cc1: 18.8
- O=C1OC[C@H](c2cccs2)[C@H]1c1ccc(Cl)cc1: 0.0

C4H10N2OS (±1.5 kJ/mol)

- C[C@H](N)C(=O)NCS: 16.7
- CC(=O)NCSCN: 34.1
- NCCSC(=O)CN: 68.9
- NN1CCO[C@H](S)C1: 209.8
- CCNC(=O)NCS: 0.0

C16H17ClN2O2S2 (±4 kJ/mol)

- O=C(Nc1ccns1)[C@H]1C[C@H](CSc2ccccc2)OC[C@H]1Cl: 0.0
- CSc1cc(Cl)cc(CNc2ccc(/C=N/OCO)cc2S)c1: 165.9

C5H6F3N (±1.7 kJ/mol)

- C[C@H](C#N)CC(F)(F)F: 0.0
- C#C[C@H](N)CC(F)(F)F: 162.8
- FC/C=C/C=N/C(F)F: 134.2

C9H14N6O3SSi (±1.3 kJ/mol)

- C[Si@](CN)(c1nnccc1C#N)[C@H](/C=N\O)S(N)(=O)=O: 0.0
- C[Si@](CN)(c1nnccc1C#N)[C@@H](/C=N\O)S(N)(=O)=O: 2.4
- C[Si@](CN)(c1nnccc1C#N)[C@H](/C=N/O)S(N)(=O)=O: 9.6
- C[Si@](CN)(c1nnccc1C#N)[C@@H](/C=N/O)S(N)(=O)=O: 0.6

C7H14N6O3 (±1.1 kJ/mol)

- N#C[C@]1(OC[N+](=O)[O-])N[C@H](N)CCN1CN: 7.3
- N#C[C@]1(OC[N+](=O)[O-])N[C@@H](N)CCN1CN: 0.0

C15H17NO (±1.1 kJ/mol)

- CC(=O)C[C@H]1CC[C@@H](c2ccc(C#N)cc2)C1: 1.0
- CC(=O)C[C@H]1CC[C@H](c2ccc(C#N)cc2)C1: 0.0